# Conformers, calculated (gas phase, atoms numbered as in the SMILES, hydrogens last, ±0.1 kcal/mol)

## C#Cc1cccc(CCC(=O)OC)c1

{"conformer": "1", "shape": "C6-C7-C8-C9 95°; C7-C8-C9-C10 -69°; C8-C9-C10-O11 -34°; C9-C10-O12-C13 178°", "delta_e_kcal_per_mol": 0.00}
{"conformer": "2", "shape": "C6-C7-C8-C9 -84°; C7-C8-C9-C10 -69°; C8-C9-C10-O11 -37°; C9-C10-O12-C13 178°", "delta_e_kcal_per_mol": 0.15}
{"conformer": "3", "shape": "C6-C7-C8-C9 -86°; C7-C8-C9-C10 -64°; C8-C9-C10-O11 -53°; C9-C10-O12-C13 -178°", "delta_e_kcal_per_mol": 0.20}
{"conformer": "4", "shape": "C6-C7-C8-C9 90°; C7-C8-C9-C10 -180°; C8-C9-C10-O11 2°; C9-C10-O12-C13 -180°", "delta_e_kcal_per_mol": 0.62}

## CCCC(=O)N(C)C[Si](C)(C)C

{"conformer": "1", "shape": "C1-C2-C3-C4 71°; C2-C3-C4-O5 12°; C3-C4-N6-C7 -9°; C4-N6-C8-Si9 -91°; N6-C8-Si9-C10 60°", "delta_e_kcal_per_mol": 0.00}
{"conformer": "2", "shape": "C1-C2-C3-C4 -71°; C2-C3-C4-O5 -9°; C3-C4-N6-C7 -4°; C4-N6-C8-Si9 -93°; N6-C8-Si9-C10 -179°", "delta_e_kcal_per_mol": 0.11}
{"conformer": "3", "shape": "C1-C2-C3-C4 71°; C2-C3-C4-O5 13°; C3-C4-N6-C7 4°; C4-N6-C8-Si9 -91°; N6-C8-Si9-C10 168°", "delta_e_kcal_per_mol": 0.12}
{"conformer": "4", "shape": "C1-C2-C3-C4 180°; C2-C3-C4-O5 -3°; C3-C4-N6-C7 -7°; C4-N6-C8-Si9 -94°; N6-C8-Si9-C10 -60°", "delta_e_kcal_per_mol": 0.21}
{"conformer": "5", "shape": "C1-C2-C3-C4 -177°; C2-C3-C4-O5 94°; C3-C4-N6-C7 -7°; C4-N6-C8-Si9 -92°; N6-C8-Si9-C10 -60°", "delta_e_kcal_per_mol": 0.51}

## COC[C@H](CC1CCC1)C(=O)O

{"conformer": "1", "shape": "C1-O2-C3-C4 -174°; O2-C3-C4-C5 -177°; C3-C4-C5-C6 177°; C4-C5-C6-C7 76°; C3-C4-C10-O11 58°", "delta_e_kcal_per_mol": 0.00}
{"conformer": "2", "shape": "C1-O2-C3-C4 178°; O2-C3-C4-C5 -65°; C3-C4-C5-C6 173°; C4-C5-C6-C7 177°; C3-C4-C10-O11 62°", "delta_e_kcal_per_mol": 0.58}
{"conformer": "3", "shape": "C1-O2-C3-C4 -172°; O2-C3-C4-C5 -166°; C3-C4-C5-C6 -61°; C4-C5-C6-C7 77°; C3-C4-C10-O11 30°", "delta_e_kcal_per_mol": 0.78}
{"conformer": "4", "shape": "C1-O2-C3-C4 -176°; O2-C3-C4-C5 -168°; C3-C4-C5-C6 71°; C4-C5-C6-C7 64°; C3-C4-C10-O11 137°; hydrogen bond O12-H···O2 1.79 Å", "delta_e_kcal_per_mol": 0.99}
{"conformer": "5", "shape": "C1-O2-C3-C4 174°; O2-C3-C4-C5 55°; C3-C4-C5-C6 57°; C4-C5-C6-C7 61°; C3-C4-C10-O11 -36°", "delta_e_kcal_per_mol": 1.10}

## COC/C(=N\O)[Si](C)(C)C

{"conformer": "1", "shape": "C1-O2-C3-C4 180°; O2-C3-C4-N5 -180°; C4-N5-O6-H16 180°; C3-C4-Si7-C8 -180°", "delta_e_kcal_per_mol": 0.00}
{"conformer": "2", "shape": "C1-O2-C3-C4 -82°; O2-C3-C4-N5 149°; C4-N5-O6-H16 -178°; C3-C4-Si7-C8 -45°", "delta_e_kcal_per_mol": 1.39}

## COC/C=C/[C@H]1C[C@@H]1c1cccs1

{"conformer": "1", "shape": "C1-O2-C3-C4 71°; O2-C3-C4-C5 -121°; C4-C5-C6-C7 145°; C7-C8-C9-C10 -128°", "delta_e_kcal_per_mol": 0.00}
{"conformer": "2", "shape": "C1-O2-C3-C4 -177°; O2-C3-C4-C5 -126°; C4-C5-C6-C7 14°; C7-C8-C9-C10 20°", "delta_e_kcal_per_mol": 0.92}
{"conformer": "3", "shape": "C1-O2-C3-C4 70°; O2-C3-C4-C5 -119°; C4-C5-C6-C7 -89°; C7-C8-C9-C10 31°", "delta_e_kcal_per_mol": 0.94}
{"conformer": "4", "shape": "C1-O2-C3-C4 -71°; O2-C3-C4-C5 123°; C4-C5-C6-C7 23°; C7-C8-C9-C10 -111°", "delta_e_kcal_per_mol": 0.96}
{"conformer": "5", "shape": "C1-O2-C3-C4 70°; O2-C3-C4-C5 -123°; C4-C5-C6-C7 -36°; C7-C8-C9-C10 -128°", "delta_e_kcal_per_mol": 1.58}